Enthalpies of homolysis (computed, gas phase, 298.15 K, ±2 kJ/mol)

C=CNC(C=C)OC(C)=O

bond  radicals formed                              enthalpy of homolysis (kJ/mol)
C-H   [CH]=CNC(C=C)OC(C)=O + hydrogen atom ([H])   473
C-H   [CH]=CC(NC=C)OC(C)=O + hydrogen atom ([H])   470
C-H   C=[C]C(NC=C)OC(C)=O + hydrogen atom ([H])    463
C-H   C=[C]NC(C=C)OC(C)=O + hydrogen atom ([H])    455
C-N   vinyl radical ([CH]=C) + C=CC([NH])OC(C)=O   431
C-O   C=CNC([O])C=C + acetyl radical (C[C]=O)      421
C-H   [CH2]C(=O)OC(C=C)NC=C + hydrogen atom ([H])  412
C-C   C=CN[CH]OC(C)=O + vinyl radical ([CH]=C)     410
C-C   C=CNC(C=C)O[C]=O + methyl radical ([CH3])    393
N-H   C=C[N]C(C=C)OC(C)=O + hydrogen atom ([H])    374
C-H   C=CN[C](C=C)OC(C)=O + hydrogen atom ([H])    355
C-O   C=C[CH]NC=C + CC([O])=O                      300
C-N   C=C[NH] + C=C[CH]OC(C)=O                     255

CS(=O)(=O)c1ccc(C2CC2)nc1

bond  radicals formed                                      enthalpy of homolysis (kJ/mol)
C-H   CS(=O)(=O)c1[c]cc(C2CC2)nc1 + hydrogen atom ([H])    476
C-H   CS(=O)(=O)c1c[c]c(C2CC2)nc1 + hydrogen atom ([H])    475
C-C   CS(=O)(=O)c1cc[c]nc1 + [CH]1CC1                      470
C-H   CS(=O)(=O)c1ccc(C2[CH]C2)nc1 + hydrogen atom ([H])   462
C-H   CS(=O)(=O)c1[c]nc(C2CC2)cc1 + hydrogen atom ([H])    452
C-H   [CH2]S(=O)(=O)c1ccc(C2CC2)nc1 + hydrogen atom ([H])  436
C-H   CS(=O)(=O)c1ccc([C]2CC2)nc1 + hydrogen atom ([H])    423
C-S   C[S](=O)=O + [c]1ccc(C2CC2)nc1                       349
C-S   methyl radical ([CH3]) + O=[S](=O)c1ccc(C2CC2)nc1    301

CC(=O)Oc1cc(-c2ccccc2)oc1CN

bond  radicals formed                                         enthalpy of homolysis (kJ/mol)
C-C   CC(=O)Oc1c[c]oc1CN + phenyl radical ([c]1ccccc1)        530
C-H   CC(=O)Oc1[c]c(-c2ccccc2)oc1CN + hydrogen atom ([H])     499
C-H   CC(=O)Oc1cc(-c2[c]cccc2)oc1CN + hydrogen atom ([H])     472
C-H   CC(=O)Oc1cc(-c2c[c]ccc2)oc1CN + hydrogen atom ([H])     472
C-H   CC(=O)Oc1cc(-c2cc[c]cc2)oc1CN + hydrogen atom ([H])     468
C-C   CC(=O)Oc1[c]oc(-c2ccccc2)c1 + [CH2]N                    441
C-O   CC([O])=O + NCc1[c]cc(-c2ccccc2)o1                      434
N-H   CC(=O)Oc1cc(-c2ccccc2)oc1C[NH] + hydrogen atom ([H])    425
C-H   [CH2]C(=O)Oc1cc(-c2ccccc2)oc1CN + hydrogen atom ([H])   412
C-C   methyl radical ([CH3]) + NCc1oc(-c2ccccc2)cc1O[C]=O     394
C-H   CC(=O)Oc1cc(-c2ccccc2)oc1[CH]N + hydrogen atom ([H])    321
C-O   acetyl radical (C[C]=O) + NCc1oc(-c2ccccc2)cc1[O]       287
C-N   [CH2]c1oc(-c2ccccc2)cc1OC(C)=O + amino radical ([NH2])  280